Calculated positions (Å), a relaxed molecule. Atoms in the order of the SMILES, hydrogens last

Positions:
C1 1.71 -1.11 4.61
O2 0.93 -1.84 3.65
C3 1.00 -1.36 2.40
O4 1.64 -0.39 2.09
C5 0.14 -2.22 1.50
N6 0.14 -2.27 0.24
C7 1.02 -1.45 -0.59
C8 0.21 -0.32 -1.18
C9 -0.64 -0.56 -2.26
C10 -1.40 0.47 -2.80
C11 -1.33 1.76 -2.27
C12 -2.17 2.87 -2.84
C13 -0.48 1.99 -1.19
C14 0.28 0.96 -0.65
H15 1.36 -0.08 4.66
H16 2.76 -1.13 4.33
H17 1.55 -1.62 5.55
H18 -0.54 -2.87 2.04
H19 1.87 -1.05 -0.04
H20 1.37 -2.10 -1.39
H21 -0.71 -1.55 -2.68
H22 -2.05 0.27 -3.64
H23 -3.21 2.79 -2.51
H24 -2.18 2.84 -3.93
H25 -1.80 3.84 -2.53
H26 -0.41 2.99 -0.77
H27 0.94 1.15 0.19

SMILES: COC(=O)/C=N\Cc1ccc(C)cc1